# Acidities of C=CC(=O)OC[N+](=O)[O-], computed (gas phase, 298.15 K, from a machine-learned potential, ±0.5 kcal/mol)

{"ion_formed": "C=CC(=O)O[CH-][N+](=O)[O-]", "atom": "C", "deprotonation_enthalpy_kcal_per_mol": 351.5}